Bond dissociation enthalpy by substituent, computed (gas phase, 298.15 K, machine-learned potential, ±0.5 kcal/mol):

| substituent | molecule | product | bond dissociation enthalpy (kcal/mol) |
| --- | --- | --- | --- |
| ethyl | CCCCCCCOC(C)=O | [CH2]CCCCC + [CH2]OC(C)=O | 88.9 |
| vinyl | C=CCCCCCOC(C)=O | [CH2]CCCC=C + [CH2]OC(C)=O | 89.3 |
| aminomethyl | CC(=O)OCCCCCCN | [CH2]OC(C)=O + [CH2]CCCCN | 89.5 |
| cyano | CC(=O)OCCCCCC#N | [CH2]OC(C)=O + [CH2]CCCC#N | 90.0 |
| methylsulfonyl | CC(=O)OCCCCCS(C)(=O)=O | [CH2]OC(C)=O + [CH2]CCCS(C)(=O)=O | 90.5 |